Reaction enthalpies from bond strengths, computed (gas phase, 298.15 K, bond dissociation enthalpies in kJ/mol, from a machine-learned potential, ±2 kJ/mol)

CSc1cccc2ccc(CO)cc12 + Br -> CSc1cccc2ccc(Br)cc12 + CO; broken C-C in CSc1cccc2ccc(CO)cc12 417.3, Br-H in Br 364.7; formed C-Br in CSc1cccc2ccc(Br)cc12 344.1, C-H in CO 401.6; ΔH 782.0 - 745.7 = 36.3 kJ/mol

CBN + N -> NBCN + [H][H]; broken C-H in CBN 406.5, N-H in N 448.6; formed C-N in NBCN 330.9, H-H in [H][H] 435.4; ΔH 855.1 - 766.3 = 88.8 kJ/mol